Distorted molecules, computed positions (bohr) and forces (hartree/bohr, ±0.00018). Atoms in the order of the SMILES, hydrogens last

**C=C[C@H](OC/C=C\c1ccc(N)cc1)[N+](=O)[O-]**

Energy above the relaxed shape: 0.0161 hartree

Positions:
C1 -1.498 -1.323 -8.038
C2 0.545 -2.671 -7.262
C3 0.861 -3.456 -4.604
O4 -0.874 -2.511 -3.003
C5 -0.850 -3.601 -0.569
C6 -3.310 -2.926 0.699
C7 -3.633 -1.081 2.359
C8 -1.916 0.881 3.203
C9 -2.174 1.847 5.616
C10 -0.460 3.618 6.548
C11 1.486 4.558 5.016
N12 3.213 6.194 5.967
C13 1.726 3.642 2.538
C14 0.053 1.902 1.631
N15 3.595 -2.478 -3.930
O16 3.743 -0.582 -2.644
O17 5.371 -3.648 -4.824
H18 -1.708 -0.890 -9.981
H19 -2.944 -0.755 -6.706
H20 2.007 -3.333 -8.712
H21 1.161 -5.515 -4.424
H22 -0.692 -5.625 -0.791
H23 0.725 -2.850 0.457
H24 -4.917 -4.153 0.283
H25 -5.543 -0.966 3.171
H26 -3.609 1.079 6.826
H27 -0.635 4.385 8.456
H28 2.570 7.290 7.284
H29 4.109 7.271 4.532
H30 3.106 4.295 1.270
H31 0.243 1.157 -0.259

Forces:
C1 0.0238 -0.0199 0.0219
C2 -0.0150 0.0073 -0.0423
C3 0.0268 -0.0137 0.0012
O4 -0.0042 0.0100 -0.0196
C5 -0.0214 0.0042 0.0091
C6 0.0087 -0.0223 -0.0116
C7 -0.0232 0.0104 0.0084
C8 0.0225 0.0104 -0.0182
C9 0.0129 0.0048 0.0058
C10 -0.0012 0.0070 -0.0010
C11 -0.0199 -0.0252 -0.0074
N12 0.0487 0.0230 -0.0476
C13 -0.0171 -0.0021 0.0128
C14 -0.0264 -0.0277 0.0120
N15 0.0004 0.0027 0.0026
O16 0.0010 0.0006 0.0013
O17 -0.0048 -0.0013 0.0007
H18 -0.0023 0.0053 -0.0131
H19 0.0020 0.0003 -0.0016
H20 -0.0218 0.0103 0.0285
H21 -0.0038 0.0056 -0.0005
H22 0.0018 -0.0084 0.0026
H23 0.0108 0.0010 0.0088
H24 0.0053 0.0036 0.0004
H25 0.0085 0.0001 -0.0009
H26 -0.0059 0.0006 0.0047
H27 -0.0008 -0.0049 -0.0046
H28 -0.0113 0.0228 0.0288
H29 -0.0152 -0.0203 0.0302
H30 0.0204 0.0113 -0.0096
H31 0.0007 0.0047 -0.0018

Bond to hydrogen, length, relaxed length, force on H away from its neighbour:
C1–H18 2.002 2.039 0.0141
C1–H19 2.046 2.041 -0.0024
C2–H20 2.163 2.045 -0.0370
C3–H21 2.089 2.067 -0.0061
C5–H22 2.042 2.066 0.0082
C5–H23 2.024 2.060 0.0132
C6–H24 2.064 2.045 -0.0063
C7–H25 2.079 2.051 -0.0082
C9–H26 2.028 2.045 0.0068
C10–H27 2.064 2.045 -0.0060
N12–H28 1.830 1.901 0.0384
N12–H29 2.005 1.901 -0.0393
C13–H30 1.985 2.047 0.0240
C14–H31 2.040 2.042 0.0000

**C#CCCC(=O)OC**

Energy above the relaxed shape: 0.0185 hartree

Positions:
C1 7.010 1.694 -1.982
C2 5.166 0.503 -1.545
C3 3.018 -0.928 -0.854
C4 0.765 0.805 -0.151
C5 -1.607 -0.643 0.514
O6 -1.807 -2.815 0.348
O7 -3.492 1.010 1.035
C8 -5.769 -0.307 1.550
H9 8.721 2.645 -2.411
H10 3.248 -2.167 0.692
H11 2.515 -2.165 -2.508
H12 0.388 2.101 -1.734
H13 1.247 2.110 1.449
H14 -7.284 1.086 2.162
H15 -6.552 -1.427 0.054
H16 -5.601 -1.516 3.325

Forces:
C1 0.0372 0.0220 -0.0108
C2 -0.0066 -0.0099 0.0125
C3 -0.0496 -0.0070 -0.0235
C4 0.0114 0.0177 0.0041
C5 0.0243 0.0861 -0.0186
O6 -0.0131 -0.0795 0.0031
O7 -0.0076 -0.0150 0.0015
C8 -0.0381 0.0101 0.0600
H9 -0.0010 0.0018 -0.0005
H10 0.0139 -0.0147 0.0169
H11 -0.0012 0.0111 0.0162
H12 -0.0040 -0.0058 0.0048
H13 -0.0012 -0.0141 -0.0121
H14 0.0239 -0.0088 -0.0148
H15 0.0068 -0.0043 -0.0116
H16 0.0050 0.0099 -0.0270

Bond to hydrogen, length, relaxed length, force on H away from its neighbour:
C1–H9 2.004 2.005 0.0001
C3–H10 1.995 2.058 0.0238
C3–H11 2.126 2.059 -0.0188
C4–H12 2.080 2.060 -0.0065
C4–H13 2.120 2.061 -0.0181
C8–H14 2.147 2.048 -0.0268
C8–H15 2.026 2.053 0.0083
C8–H16 2.154 2.054 -0.0274

**COc1ccc([C@H](CO)CC2CC2)cc1**

Energy above the relaxed shape: 0.0171 hartree

Positions:
C1 6.322 5.342 -4.793
O2 6.322 4.162 -2.373
C3 4.144 3.240 -1.454
C4 4.188 2.213 0.906
C5 1.982 1.140 1.974
C6 -0.305 1.003 0.599
C7 -2.635 -0.131 1.783
C8 -3.580 1.428 3.913
O9 -4.097 3.960 3.283
C10 -2.225 -2.957 2.517
C11 -1.446 -4.613 0.363
C12 -2.176 -7.314 0.467
C13 -3.585 -5.660 -1.364
C14 -0.205 1.961 -1.810
C15 1.967 3.036 -2.880
H16 8.175 6.007 -5.130
H17 4.854 6.784 -5.026
H18 5.870 3.768 -6.203
H19 5.930 2.379 1.993
H20 2.115 0.452 3.910
H21 -4.055 -0.107 0.311
H22 -2.142 1.309 5.480
H23 -5.310 0.599 4.679
H24 -2.589 4.580 2.476
H25 -0.843 -2.994 3.977
H26 -3.973 -3.623 3.401
H27 0.257 -4.173 -0.588
H28 -3.149 -8.042 2.088
H29 -0.847 -8.622 -0.369
H30 -3.097 -5.810 -3.362
H31 -5.413 -5.163 -0.887
H32 -1.949 1.932 -2.958
H33 1.786 3.816 -4.805

Forces:
C1 -0.0333 -0.0468 -0.0146
O2 0.0170 0.0202 0.0019
C3 -0.0041 -0.0044 -0.0319
C4 -0.0120 -0.0118 0.0423
C5 0.0145 0.0079 -0.0070
C6 0.0247 -0.0032 0.0224
C7 0.0065 -0.0194 -0.0272
C8 0.0085 -0.0034 0.0370
O9 0.0020 -0.0007 -0.0031
C10 -0.0118 0.0241 -0.0044
C11 -0.0366 -0.0041 -0.0018
C12 0.0091 -0.0120 -0.0123
C13 0.0523 -0.0001 -0.0027
C14 -0.0174 0.0067 -0.0239
C15 -0.0225 0.0076 -0.0137
H16 0.0158 0.0094 -0.0005
H17 0.0061 0.0009 0.0059
H18 0.0075 0.0232 0.0111
H19 -0.0057 -0.0033 -0.0017
H20 -0.0021 0.0000 -0.0047
H21 -0.0079 -0.0004 -0.0054
H22 -0.0111 0.0039 -0.0095
H23 -0.0003 0.0037 -0.0020
H24 -0.0019 0.0027 -0.0001
H25 0.0159 -0.0028 0.0146
H26 -0.0002 -0.0032 -0.0042
H27 0.0141 0.0049 -0.0052
H28 -0.0031 0.0006 0.0049
H29 -0.0015 -0.0023 0.0020
H30 -0.0060 -0.0011 0.0080
H31 -0.0331 0.0103 0.0058
H32 0.0115 -0.0008 0.0060
H33 0.0049 -0.0064 0.0141

Bond to hydrogen, length, relaxed length, force on H away from its neighbour:
C1–H16 1.997 2.050 0.0179
C1–H17 2.071 2.063 -0.0044
C1–H18 2.161 2.062 -0.0257
C4–H19 2.060 2.042 -0.0060
C5–H20 2.059 2.047 -0.0046
C7–H21 2.045 2.069 0.0094
C8–H22 2.130 2.071 -0.0147
C8–H23 2.066 2.060 -0.0020
O9–H24 1.819 1.816 -0.0006
C10–H25 2.011 2.066 0.0216
C10–H26 2.069 2.070 -0.0006
C11–H27 2.000 2.044 0.0156
C12–H28 2.026 2.041 0.0052
C12–H29 2.044 2.038 -0.0003
C13–H30 2.062 2.038 -0.0091
C13–H31 1.953 2.043 0.0350
C14–H32 2.088 2.045 -0.0129
C15–H33 2.085 2.038 -0.0158

**O=C(O)CCC(=O)C(=O)C[C@H]1CO1**

Energy above the relaxed shape: 0.0209 hartree

Positions:
O1 -0.470 -3.046 -5.787
C2 0.730 -1.160 -6.202
O3 0.722 0.009 -8.462
C4 2.442 0.148 -4.347
C5 2.133 -1.132 -1.697
C6 -0.444 -0.233 -0.637
O7 -1.932 1.173 -1.653
C8 -1.125 -1.455 1.898
O9 0.007 -3.305 2.622
C10 -3.164 -0.162 3.410
C11 -1.928 1.906 4.948
C12 0.411 1.453 6.336
O13 0.445 2.799 3.980
H14 -0.390 -0.960 -9.535
H15 4.378 -0.121 -5.003
H16 2.048 2.165 -4.427
H17 2.325 -2.931 -1.643
H18 3.516 -0.105 -0.415
H19 -4.550 0.655 2.129
H20 -4.064 -1.537 4.647
H21 -3.163 3.400 5.605
H22 0.837 2.598 7.975
H23 1.261 -0.407 6.272

Forces:
O1 -0.0001 -0.0001 -0.0003
C2 0.0016 0.0014 -0.0012
O3 -0.0006 0.0001 -0.0012
C4 0.0013 -0.0258 0.0091
C5 -0.0169 0.1846 -0.0050
C6 0.0062 -0.0223 -0.0018
O7 0.0099 -0.0006 0.0003
C8 -0.0022 0.0039 0.0032
O9 -0.0001 0.0001 -0.0014
C10 -0.0003 -0.0007 0.0007
C11 -0.0003 0.0001 -0.0001
C12 -0.0001 0.0002 0.0002
O13 0.0000 0.0001 0.0001
H14 -0.0002 0.0002 -0.0002
H15 0.0000 0.0007 -0.0018
H16 -0.0008 -0.0019 0.0075
H17 0.0138 -0.1201 0.0023
H18 -0.0117 -0.0196 -0.0105
H19 0.0002 0.0000 0.0001
H20 -0.0002 0.0002 0.0000
H21 0.0002 -0.0002 -0.0001
H22 0.0001 0.0000 -0.0001
H23 0.0001 0.0000 -0.0001

Bond to hydrogen, length, relaxed length, force on H away from its neighbour:
O3–H14 1.824 1.824 0.0001
C4–H15 2.062 2.062 0.0005
C4–H16 2.057 2.057 -0.0020
C5–H17 1.810 2.057 0.1209
C5–H18 2.147 2.064 -0.0232
C10–H19 2.057 2.057 -0.0002
C10–H20 2.057 2.057 0.0000
C11–H21 2.047 2.047 -0.0003
C12–H22 2.044 2.044 -0.0001
C12–H23 2.046 2.046 0.0000